## Reaction enthalpies from bond strengths (computed, gas phase, 298.15 K, bond dissociation enthalpies in kcal/mol, ±0.4 kcal/mol)

O=[N+]([O-])C1CN1 + N (ammonia) → NN1CC1[N+](=O)[O-] + [H][H] (hydrogen)
Broken: N-H in O=[N+]([O-])C1CN1 99.0, N-H in N (ammonia) 107.2
Formed: N-N in NN1CC1[N+](=O)[O-] 63.2, H-H in [H][H] (hydrogen) 104.1
ΔH = 206.2 - 167.3 = 38.9 kcal/mol

SC1CN1 + C (methane) → CC1CN1 + S (hydrogen sulfide)
Broken: C-S in SC1CN1 81.3, C-H in C (methane) 104.7
Formed: C-C in CC1CN1 96.7, S-H in S (hydrogen sulfide) 90.9
ΔH = 186.0 - 187.6 = -1.6 kcal/mol